Geometry and vibrations (calculated, gas phase, Å, at the energy minimum)

N[C@H](C=O)Cc1ccc(Cl)cc1, C9H10ClNO

Vibrational wavenumbers, cm⁻¹: 42, 53, 55, 121, 161, 232, 243, 269, 323, 328, 373, 416, 430, 459, 526, 643, 671, 677, 738, 809, 824, 843, 850, 869, 910, 965, 983, 997, 1036, 1051, 1120, 1123, 1166, 1197, 1203, 1233, 1235, 1300, 1311, 1337, 1362, 1407, 1421, 1440, 1484, 1532, 1621, 1634, 1647, 1783, 2927, 2940, 3038, 3097, 3172, 3192, 3211, 3213, 3516, 3614
Zero-point energy: 109.2 kcal/mol
Entropy at 298.15 K (vibrations below 60 cm^-1 counted as 60): 449.1 J/(mol K)
Rotational constants (GHz): 2.884, 0.309, 0.297

22
C9H10ClNO
N 0.21 0.49 -2.23
C 1.31 0.48 -1.29
C 2.62 0.33 -2.03
O 2.73 0.45 -3.23
C 1.16 -0.65 -0.26
C -0.07 -0.47 0.58
C -1.28 -1.04 0.21
C -2.43 -0.83 0.97
C -2.36 -0.04 2.10
Cl -3.79 0.23 3.05
C -1.16 0.54 2.50
C -0.02 0.32 1.73
H 0.51 0.90 -3.10
H -0.58 1.01 -1.86
H 1.42 1.42 -0.72
H 3.49 0.10 -1.40
H 2.05 -0.68 0.37
H 1.10 -1.60 -0.81
H -1.33 -1.65 -0.68
H -3.37 -1.27 0.68
H -1.12 1.15 3.39
H 0.91 0.77 2.04

CN[C@]1(Cl)CCc2nccc(C#N)c21, C10H10ClN3

Vibrational wavenumbers, cm⁻¹: 60, 95, 123, 132, 139, 183, 208, 214, 279, 317, 335, 351, 397, 424, 481, 502, 542, 565, 596, 605, 645, 688, 751, 770, 820, 850, 861, 968, 987, 998, 1014, 1044, 1078, 1093, 1155, 1168, 1186, 1209, 1236, 1263, 1275, 1296, 1307, 1352, 1374, 1435, 1465, 1477, 1491, 1503, 1508, 1517, 1547, 1616, 1634, 2281, 3024, 3058, 3063, 3107, 3128, 3145, 3149, 3189, 3219, 3554
Zero-point energy: 117.3 kcal/mol
Entropy at 298.15 K (vibrations below 60 cm^-1 counted as 60): 459.9 J/(mol K)
Rotational constants (GHz): 0.844, 0.622, 0.444

24
C10H10ClN3
C -1.37 -2.35 -1.58
N -0.75 -1.05 -1.38
C -0.15 -0.83 -0.14
Cl 1.34 -1.98 0.13
C -1.07 -1.05 1.07
C -0.48 -0.18 2.19
C 0.21 0.91 1.43
N 0.61 2.06 1.95
C 1.24 2.90 1.12
C 1.49 2.64 -0.22
C 1.07 1.42 -0.75
C 1.32 1.10 -2.12
N 1.51 0.81 -3.23
C 0.41 0.54 0.10
H -1.73 -2.41 -2.61
H -2.23 -2.45 -0.92
H -0.68 -3.17 -1.39
H -0.13 -0.82 -2.14
H -2.05 -0.67 0.79
H -1.16 -2.10 1.33
H 0.26 -0.74 2.77
H -1.23 0.21 2.87
H 1.57 3.84 1.55
H 2.01 3.36 -0.83